Computed reaction enthalpies from bond strengths (gas phase, 298.15 K, bond dissociation enthalpies in kcal/mol, machine-learned potential, ±0.5 kcal/mol)

CC(=O)ON=CF + O -> CC(=O)O + ON=CF
Broken: C-O in CC(=O)ON=CF 76.5, O-H in O 118.6
Formed: C-O in CC(=O)O 109.3, O-H in ON=CF 88.5
ΔH = 195.1 - 197.8 = -2.7 kcal/mol